## Bond lengths and angles of O=C(N[C@@H]1C[C@H]2CCCC[C@@H]2CS1)[C@@H]1C[C@@H]2CCC[C@@H]2O1, computed (isolated molecules, atoms numbered as in the SMILES, hydrogens last)

bond: length (Å)
O1=C2: 1.222
C2-N3: 1.347
N3-C4: 1.453
C4-C5: 1.525
C5-C6: 1.524
C6-C7: 1.527
C7-C8: 1.523
C8-C9: 1.524
C9-C10: 1.524
C10-C11: 1.528
C11-C12: 1.522
C12-S13: 1.810
C2-C14: 1.515
C14-C15: 1.529
C15-C16: 1.532
C16-C17: 1.535
C17-C18: 1.530
C18-C19: 1.530
C19-C20: 1.525
C20-O21: 1.428
S13-C4: 1.804
O21-C14: 1.421
C11-C6: 1.531
C20-C16: 1.553
N3-H22: 1.006
C4-H23: 1.091
C5-H24: 1.092
C5-H25: 1.093
C6-H26: 1.098
C7-H27: 1.092
C7-H28: 1.096
C8-H29: 1.094
C8-H30: 1.091
C9-H31: 1.094
C9-H32: 1.091
C10-H33: 1.096
C10-H34: 1.093
C11-H35: 1.097
C12-H36: 1.093
C12-H37: 1.091
C14-H38: 1.095
C15-H39: 1.086
C15-H40: 1.091
C16-H41: 1.090
C17-H42: 1.092
C17-H43: 1.089
C18-H44: 1.093
C18-H45: 1.089
C19-H46: 1.092
C19-H47: 1.088
C20-H48: 1.093

angle: value (degrees)
O1-C2-N3: 124.3
O1-C2-C14: 120.8
N3-C2-C14: 115.0
C2-N3-C4: 121.7
N3-C4-C5: 111.9
N3-C4-S13: 110.1
C5-C4-S13: 112.1
C4-C5-C6: 114.4
C5-C6-C7: 110.0
C5-C6-C11: 112.3
C7-C6-C11: 110.6
C6-C7-C8: 112.1
C7-C8-C9: 110.7
C8-C9-C10: 110.8